Reaction enthalpies from bond strengths, calculated (gas phase, 298.15 K, bond dissociation enthalpies in kJ/mol, from a machine-learned potential, ±3 kJ/mol)

Cc1cc(S(C)(=O)=O)ccc1C(C)(C)C + N -> CS(N)(=O)=O + Cc1ccccc1C(C)(C)C
Broken: S-C in Cc1cc(S(C)(=O)=O)ccc1C(C)(C)C 351.9, N-H in N 448.6
Formed: S-N in CS(N)(=O)=O 328.2, C-H in Cc1ccccc1C(C)(C)C 472.0
ΔH = 800.5 - 800.2 = 0.3 kJ/mol

Cc1ccc(C(=O)O)c(-c2ccccc2)c1 + ClCl -> Cc1ccc(Cl)c(-c2ccccc2)c1 + O=C(O)Cl
Broken: C-C in Cc1ccc(C(=O)O)c(-c2ccccc2)c1 430.3, Cl-Cl in ClCl 242.0
Formed: C-Cl in Cc1ccc(Cl)c(-c2ccccc2)c1 399.1, C-Cl in O=C(O)Cl 352.0
ΔH = 672.3 - 751.1 = -78.8 kJ/mol

Cc1ccc(Cl)cc1F + S -> CS + Fc1cccc(Cl)c1
Broken: C-C in Cc1ccc(Cl)cc1F 447.6, S-H in S 380.5
Formed: C-S in CS 311.1, C-H in Fc1cccc(Cl)c1 485.0
ΔH = 828.1 - 796.1 = 32.0 kJ/mol